Electron affinities of radicals, computed (isolated molecules, 298.15 K, ±0.5 kcal/mol):

radical	anion	electron affinity (kcal/mol)
OCCC1=N[N]CC1	OCCC1=N[N-]CC1	29.6
[O]CCC1=NNCC1	[O-]CCC1=NNCC1	50.5
NCN=CC[O]	NCN=CC[O-]	53.9
COC(C)([O])C(C)C	COC(C)([O-])C(C)C	57.0
C=CC(C)([O])C#N	C=CC(C)([O-])C#N	68.4
N#C[CH]C(=S)OCO	N#C[CH-]C(=S)OCO	77.6
[C]#CC=CC=O	[C-]#CC=CC=O	88.9